Relaxed molecules, computed positions (Å). Atoms in no particular order

atom x y z
H1 -2.818 -0.398 -2.797
H2 0.362 -0.430 -0.727
H3 -1.527 -2.519 -2.877
H4 1.224 2.227 1.580
C5 2.329 0.169 2.859
N6 -1.086 -1.663 -2.571
H7 -0.966 -0.396 0.432
H8 -1.212 2.574 -1.444
H9 2.591 -1.910 3.129
C10 0.915 1.256 1.213
C11 1.389 0.124 1.755
C12 -2.090 -0.730 -2.051
H13 3.543 -0.817 4.277
H14 2.613 1.155 3.214
H15 -0.631 -1.259 -3.379
C16 -0.461 0.182 -0.351
C17 2.850 -0.911 3.454
H18 -2.393 1.872 -2.691
O19 0.036 1.389 0.197
C20 -1.425 0.479 -1.458
H21 1.086 -0.847 1.390
C22 -1.686 1.712 -1.888
H23 -2.642 -1.256 -1.268

Bonds of each atom but hydrogen, with their lengths:
C5: C11 1.451, H14 1.086, C17 1.339
N6: H3 1.010, C12 1.466, H15 1.011
C10: H4 1.083, C11 1.342, O19 1.350
C11: C5 1.451, C10 1.342, H21 1.081
C12: H1 1.094, N6 1.466, C20 1.502, H23 1.093
C16: H2 1.092, H7 1.096, O19 1.416, C20 1.498
C17: C5 1.339, H9 1.082, H13 1.080
O19: C10 1.350, C16 1.416
C20: C12 1.502, C16 1.498, C22 1.332
C22: H8 1.079, H18 1.082, C20 1.332

Double bonds: C5=C17, C10=C11, C20=C22

SMILES: C=C/C=C/OCC(=C)CN

Atoms in the order of the SMILES: C17, C5, C11, C10, O19, C16, C20, C22, C12, N6

atom x y z
C1 1.341 -1.314 0.915
C2 -1.956 1.559 -1.063
H3 0.175 2.673 -2.147
H4 -0.780 0.233 1.021
H5 2.413 -1.448 0.909
C6 0.530 -2.089 1.632
N7 -3.075 1.836 -1.176
C8 -0.584 1.173 -0.886
H9 -0.924 -0.868 -0.354
C10 0.396 1.836 -1.504
O11 0.996 -0.277 0.108
H12 1.422 1.537 -1.362
C13 -0.380 0.000 0.030
H14 -0.542 -1.976 1.654
H15 0.970 -2.875 2.225

Bonds of each atom but hydrogen, with their lengths:
C1: H5 1.080, C6 1.331, O11 1.359
C2: N7 1.158, C8 1.436
C6: C1 1.331, H14 1.078, H15 1.078
N7: C2 1.158
C8: C2 1.436, C10 1.335, C13 1.502
C10: H3 1.078, C8 1.335, H12 1.078
O11: C1 1.359, C13 1.406
C13: H4 1.094, C8 1.502, H9 1.094, O11 1.406

Double bonds: C1=C6, C8=C10
Triple bond: C2#N7

SMILES: C=COCC(=C)C#N

Atoms in the order of the SMILES: C6, C1, O11, C13, C8, C10, C2, N7

atom x y z
N1 2.344 -0.697 1.551
H2 1.762 -1.329 2.085
H3 0.644 -0.632 -0.432
H4 2.273 1.096 0.553
C5 0.425 0.075 0.358
C6 -0.408 0.246 -3.381
H7 -2.800 -1.132 -1.748
H8 0.139 0.696 -4.171
O9 1.276 1.348 2.250
H10 0.682 0.873 2.838
O11 -3.106 0.453 0.090
C12 -1.993 0.085 -0.220
H13 -1.308 -1.774 -1.058
H14 3.145 -0.450 2.116
C15 -1.804 -0.865 -1.403
C16 1.615 0.489 1.178
C17 -0.816 0.527 0.556
H18 -1.030 1.257 1.324
C19 -1.035 -0.266 -2.489

Bonds of each atom but hydrogen, with their lengths:
N1: H2 1.012, H14 1.011, C16 1.441
C5: H3 1.083, C16 1.503, C17 1.336
C6: H8 1.061, C19 1.205
O9: H10 0.961, C16 1.415
O11: C12 1.213
C12: O11 1.213, C15 1.529, C17 1.477
C15: H7 1.087, C12 1.529, H13 1.091, C19 1.459
C16: N1 1.441, H4 1.092, C5 1.503, O9 1.415
C17: C5 1.336, C12 1.477, H18 1.081
C19: C6 1.205, C15 1.459

Double bonds: C5=C17, O11=C12
Triple bond: C6#C19

SMILES: C#CCC(=O)/C=C/[C@H](N)O

Atoms in the order of the SMILES: C6, C19, C15, C12, O11, C17, C5, C16, N1, O9

atom x y z
H1 -0.837 0.747 -4.464
H2 1.011 0.579 -0.676
C3 1.222 -2.067 0.249
H4 -0.526 -3.086 -0.875
H5 1.104 0.065 2.606
C6 -1.056 2.474 1.679
H7 -2.569 2.320 0.180
C8 -0.078 -1.584 0.815
H9 0.518 2.435 3.124
F10 -1.360 3.755 1.951
C11 0.291 0.551 2.083
C12 1.155 -1.533 -1.143
H13 -0.483 -2.260 1.565
C14 -0.023 1.873 2.378
C15 -0.230 0.520 -3.624
H16 2.336 0.145 -1.734
C17 -0.411 -0.152 1.106
H18 1.641 -2.170 -1.878
C19 0.468 0.276 -2.671
C20 -1.777 1.808 0.707
C21 -1.448 0.485 0.429
C22 1.288 -0.061 -1.509
C23 -0.061 -2.170 -0.555
H24 -1.981 -0.051 -0.345
H25 1.807 -2.898 0.603

Bonds of each atom but hydrogen, with their lengths:
C3: C8 1.498, C12 1.492, C23 1.518, H25 1.076
C6: F10 1.344, C14 1.385, C20 1.381
C8: C3 1.498, H13 1.088, C17 1.499, C23 1.490
F10: C6 1.344
C11: H5 1.082, C14 1.390, C17 1.393
C12: C3 1.492, H18 1.087, C22 1.523, C23 1.493
C14: C6 1.385, H9 1.079, C11 1.390
C15: H1 1.061, C19 1.206
C17: C8 1.499, C11 1.393, C21 1.393
C19: C15 1.206, C22 1.462
C20: C6 1.381, H7 1.080, C21 1.391
C21: C17 1.393, C20 1.391, H24 1.082
C22: H2 1.086, C12 1.523, H16 1.091, C19 1.462
C23: C3 1.518, H4 1.076, C8 1.490, C12 1.493

Triple bond: C15#C19
Aromatic bonds: C6:C14, C6:C20, C11:C14, C11:C17, C17:C21, C20:C21

SMILES: C#CC[C@H]1[C@H]2[C@@H](c3ccc(F)cc3)[C@@H]12

Atoms in the order of the SMILES: C15, C19, C22, C12, C3, C8, C17, C11, C14, C6, F10, C20, C21, C23

atom x y z
F1 2.309 -2.425 1.784
O2 -1.470 2.646 -0.863
F3 0.953 -2.920 0.186
F4 0.176 -2.400 2.116
H5 1.411 0.148 -1.976
H6 1.028 1.506 0.128
O7 -0.519 0.222 -2.565
H8 -1.757 -0.594 1.745
C9 -1.026 0.152 1.454
O10 1.168 -0.823 0.899
C11 0.227 0.968 -0.388
O12 -1.737 1.256 0.871
H13 -0.474 0.493 2.330
C14 -0.057 -0.311 0.366
H15 -1.182 0.904 -2.702
H16 -0.513 -1.048 -0.296
C17 0.556 0.812 -1.861
C18 1.149 -2.122 1.237
H19 0.816 1.786 -2.278
C20 -1.058 1.747 -0.189

Bonds of each atom but hydrogen, with their lengths:
F1: C18 1.318
O2: C20 1.197
F3: C18 1.334
F4: C18 1.340
O7: H15 0.961, C17 1.414
C9: H8 1.084, O12 1.437, H13 1.090, C14 1.529
O10: C14 1.431, C18 1.342
C11: H6 1.094, C14 1.512, C17 1.517, C20 1.516
O12: C9 1.437, C20 1.351
C14: C9 1.529, O10 1.431, C11 1.512, H16 1.091
C17: H5 1.089, O7 1.414, C11 1.517, H19 1.091
C18: F1 1.318, F3 1.334, F4 1.340, O10 1.342
C20: O2 1.197, C11 1.516, O12 1.351

Double bond: O2=C20

SMILES: O=C1OC[C@H](OC(F)(F)F)[C@H]1CO

Atoms in the order of the SMILES: O2, C20, O12, C9, C14, O10, C18, F4, F1, F3, C11, C17, O7

atom x y z
H1 0.382 1.468 0.560
H2 -1.926 -1.197 -0.217
H3 0.489 1.132 4.846
C4 0.502 -0.666 -2.698
H5 1.059 -1.915 -0.335
H6 -1.138 -2.450 -1.293
H7 1.416 -0.068 -2.751
C8 -0.386 -0.299 -3.875
C9 0.462 2.749 2.827
H10 0.148 -0.440 -4.812
H11 0.795 -1.716 -2.785
H12 -1.980 -1.080 -3.106
H13 -0.666 0.759 -3.807
H14 0.447 3.375 1.945
H15 0.373 -1.215 2.023
C16 -1.050 -1.510 -0.765
O17 -1.544 -1.113 -3.960
H18 0.503 3.240 3.789
C19 0.384 0.787 1.404
C20 0.292 -1.170 -0.155
H21 -0.433 -0.101 3.979
C22 0.431 1.412 2.725
H23 -0.515 0.579 -1.207
C24 0.354 -0.534 1.179
C25 -0.176 -0.437 -1.373
H26 1.323 -0.125 3.926
C27 0.454 0.533 3.939

Bonds of each atom but hydrogen, with their lengths:
C4: H7 1.094, C8 1.519, H11 1.094, C25 1.506
C8: C4 1.519, H10 1.088, H13 1.097, O17 1.418
C9: H14 1.082, H18 1.081, C22 1.341
C16: H2 1.080, H6 1.082, C20 1.513, C25 1.512
O17: C8 1.418, H12 0.959
C19: H1 1.084, C22 1.462, C24 1.340
C20: H5 1.084, C16 1.513, C24 1.479, C25 1.497
C22: C9 1.341, C19 1.462, C27 1.499
C24: H15 1.085, C19 1.340, C20 1.479
C25: C4 1.506, C16 1.512, C20 1.497, H23 1.084
C27: H3 1.088, H21 1.091, C22 1.499, H26 1.090

Double bonds: C9=C22, C19=C24

SMILES: C=C(C)/C=C/[C@H]1C[C@@H]1CCO

Atoms in the order of the SMILES: C9, C22, C27, C19, C24, C20, C16, C25, C4, C8, O17